## Computed conformers of Cc1oc(CN)cc1C(N)=O (gas phase, atoms numbered as in the SMILES, hydrogens last, ±0.1 kcal/mol)

conformer: shape | relative energy (kcal/mol)
1: O3-C4-C5-N6 -64°; C4-C5-N6-H17 -56°; C7-C8-C9-N10 11°; C8-C9-N10-H20 20° | 0.00
2: O3-C4-C5-N6 167°; C4-C5-N6-H17 171°; C7-C8-C9-N10 -7°; C8-C9-N10-H20 -18° | 0.63
3: O3-C4-C5-N6 166°; C4-C5-N6-H17 171°; C7-C8-C9-N10 -4°; C8-C9-N10-H20 -17° | 1.15
4: O3-C4-C5-N6 -65°; C4-C5-N6-H17 -56°; C7-C8-C9-N10 -165°; C8-C9-N10-H20 170° | 1.64